Calculated bonds broken and formed (isolated molecules, 298.15 K, bond dissociation enthalpies in kcal/mol, ±0.6 kcal/mol)

CC(=O)Oc1cccc(C=CCC(N)=O)c1 + hydrogen, [H][H] → NC(=O)CC=Cc1cccc(OC=O)c1 + methane, C; broken C-C in CC(=O)Oc1cccc(C=CCC(N)=O)c1 96.2, H-H in hydrogen, [H][H] 104.1; formed C-H in NC(=O)CC=Cc1cccc(OC=O)c1 98.9, C-H in methane, C 104.7; ΔH 200.3 - 203.6 = -3.3 kcal/mol

CC(CCF)OC(=O)Cc1ccco1 + bromine, BrBr → 2-bromofuran, Brc1ccco1 + CC(CCF)OC(=O)CBr; broken C-C in CC(CCF)OC(=O)Cc1ccco1 107.1, Br-Br in bromine, BrBr 46.0; formed C-Br in 2-bromofuran, Brc1ccco1 85.9, C-Br in CC(CCF)OC(=O)CBr 63.5; ΔH 153.1 - 149.4 = 3.7 kcal/mol

O=[N+]([O-])C=Cc1ccncc1 + chloromethane, CCl → Cc1ccncc1 + O=[N+]([O-])C=CCl; broken C-C in O=[N+]([O-])C=Cc1ccncc1 117.9, C-Cl in chloromethane, CCl 83.6; formed C-C in Cc1ccncc1 103.3, C-Cl in O=[N+]([O-])C=CCl 94.7; ΔH 201.5 - 198.0 = 3.5 kcal/mol